# Bond dissociation enthalpy by substituent, calculated (isolated molecules, 298.15 K, ±2 kJ/mol)

substituent,molecule,product,bond dissociation enthalpy (kJ/mol)
methoxy,CONC(=O)NS(C)(=O)=O,CON[C]=O + CS([NH])(=O)=O,391
cyclopropyl,CS(=O)(=O)NC(=O)NC1CC1,CS([NH])(=O)=O + O=[C]NC1CC1,399
H,CS(=O)(=O)NC(N)=O,CS([NH])(=O)=O + N[C]=O,399
propargyl,C#CCNC(=O)NS(C)(=O)=O,C#CCN[C]=O + CS([NH])(=O)=O,399
2-furyl,CS(=O)(=O)NC(=O)Nc1ccco1,CS([NH])(=O)=O + O=[C]Nc1ccco1,400
carboxy,CS(=O)(=O)NC(=O)NC(=O)O,CS([NH])(=O)=O + O=[C]NC(=O)O,410

substituent,molecule,product,bond dissociation enthalpy (kJ/mol)
dimethylphosphino,CP(C)CC(=N)[SiH3],CP(C)CC(=[N])[SiH3] + [H],355
H,CC(=N)[SiH3],CC(=[N])[SiH3] + [H],355
methoxymethyl,COCCC(=N)[SiH3],COCCC(=[N])[SiH3] + [H],356
dimethylamino,CN(C)CC(=N)[SiH3],CN(C)CC(=[N])[SiH3] + [H],357
methoxy,COCC(=N)[SiH3],COCC(=[N])[SiH3] + [H],357
4-nitrophenyl,N=C([SiH3])Cc1ccc([N+](=O)[O-])cc1,[N]=C([SiH3])Cc1ccc([N+](=O)[O-])cc1 + [H],357
acetamido,CC(=O)NCC(=N)[SiH3],CC(=O)NCC(=[N])[SiH3] + [H],366